Reaction enthalpies from bond strengths (computed, isolated molecules, 298.15 K, bond dissociation enthalpies in kcal/mol, from a machine-learned potential, ±0.5 kcal/mol)

N#Cc1ocnc1CO + methane (C) → acetonitrile (CC#N) + OCc1cocn1
Broken: C-C in N#Cc1ocnc1CO 138.9, C-H in methane (C) 104.7
Formed: C-C in acetonitrile (CC#N) 122.3, C-H in OCc1cocn1 121.9
ΔH = 243.6 - 244.2 = -0.6 kcal/mol